## Conformers (computed, gas phase, atoms numbered as in the SMILES, hydrogens last, ±0.4 kJ/mol)

### C1CC[C@H]2CCCN[C@@]23CC[C@@H]3OC1

conformer: shape, ΔE (kJ/mol)
1: C3 on C4 equatorial; C10 on C9 axial; C12 on C9 equatorial, 0.00
2: C3 on C4 equatorial; C10 on C9 axial; C12 on C9 equatorial, 4.06
3: differs in other angles, 18.46
4: differs in other angles, 26.02

### C1CC[C@H]2CCCN[C@H]2COC1

1: C3 on C4 axial; C10 on C9 equatorial, 0.00
2: C3 on C4 axial; C10 on C9 equatorial, 5.97
3: C3 on C4 equatorial; C10 on C9 axial, 22.19
4: differs in other angles, 24.41
5: differs in other angles, 24.61

### C1CC[C@H]2CCCN[C@H]2CSC1

1: C3 on C4 axial; C10 on C9 equatorial, 0.00
2: C3 on C4 equatorial; C10 on C9 axial, 5.64
3: differs in other angles, 16.42
4: differs in other angles, 21.84
5: differs in other angles, 25.56

### C1CC[C@H]2CCCN[C@@H]2CSC1

1: C3 on C4 equatorial; C10 on C9 equatorial, 0.00
2: C3 on C4 equatorial; C10 on C9 equatorial, 0.52
3: C3 on C4 equatorial; C10 on C9 equatorial, 7.22
4: C3 on C4 equatorial; C10 on C9 equatorial, 14.93
5: differs in other angles, 28.78

### C1CC[C@H]2CCCN[C@H]2NC1

1: C3 on C4 axial; N10 on C9 equatorial, 0.00
2: differs in other angles, 7.94
3: differs in other angles, 10.22
4: differs in other angles, 19.40
5: differs in other angles, 19.66

### C1CC[C@H]2CCCN[C@@H]2NC1

1: C3 on C4 equatorial; N10 on C9 equatorial, 0.00
2: C3 on C4 equatorial; N10 on C9 equatorial, 14.10
3: differs in other angles, 30.30
4: differs in other angles, 30.53